**Computed reaction energies (isolated molecules, 298.15 K, from a machine-learned potential, ±3 kJ/mol)**

reaction: type | heat of reaction (kJ/mol) | Gibbs energy of reaction (kJ/mol) | log10 K
- CC(=O)Nc1ccc(C#N)[nH]1 + methane, C = ethane, CC + N#Cc1ccc(NC=O)[nH]1: exchange of groups with methane | 40.0 | 39.4 | -6.9
- CC(=O)Nc1ccc(C#N)[nH]1 + chlorine, ClCl = N#Cc1ccc(NC(=O)CCl)[nH]1 + hydrogen chloride, Cl: chlorination of a saturated carbon | -109.7 | -104.4 | 18.3
- CC(=O)Nc1ccc(C#N)[nH]1 + water, O = acetic acid, CC(=O)O + N#Cc1ccc(N)[nH]1: hydrolysis of the C(=O)-N bond | 23.4 | 15.7 | -2.8
- CC(=O)Nc1ccc(C#N)[nH]1 + nitric acid, O[N+](=O)[O-] = CC(=O)Nc1[nH]c(C#N)cc1[N+](=O)[O-] + water, O: nitration of the aromatic ring with nitric acid | -140.3 | -132.3 | 23.2
- CC(=O)Nc1ccc(C)[nH]1 + nitric acid, O[N+](=O)[O-] = CC(=O)Nc1cc([N+](=O)[O-])c(C)[nH]1 + water, O: nitration of the aromatic ring with nitric acid | -136.7 | -130.4 | 22.8
- CC(=O)Nc1ccc(C)[nH]1 + nitric acid, O[N+](=O)[O-] = CC(=O)Nc1[nH]c(C)cc1[N+](=O)[O-] + water, O: nitration of the aromatic ring with nitric acid | -158.3 | -149.8 | 26.2
- CC(=O)Nc1ccc(C)[nH]1 + methane, C = ethane, CC + Cc1ccc(NC=O)[nH]1: exchange of groups with methane | 37.5 | 37.0 | -6.5
- CC(=O)Nc1ccc(C)[nH]1 + water, O = acetic acid, CC(=O)O + Cc1ccc(N)[nH]1: hydrolysis of the C(=O)-N bond | 26.4 | 17.3 | -3.0